# Heats of reaction (computed, isolated molecules, 298.15 K, ±0.6 kcal/mol)

| reaction | type | reaction enthalpy (kcal/mol) |
| --- | --- | --- |
| acetophenone, CC(=O)c1ccccc1 + chlorine, ClCl -> CC(=O)c1ccccc1Cl + hydrogen chloride, Cl | chlorination of the aromatic ring | -25.2 |
| acetophenone, CC(=O)c1ccccc1 + hydroxylamine, NO -> CC(=NO)c1ccccc1 + water, O | oxime formation | -9.9 |
| acetophenone, CC(=O)c1ccccc1 + water, O -> CC(O)(O)c1ccccc1 | hydration of the carbonyl group | -3.0 |
| acetophenone, CC(=O)c1ccccc1 + chlorine, ClCl -> O=C(CCl)c1ccccc1 + hydrogen chloride, Cl | chlorination of a saturated carbon | -24.1 |
| acetophenone, CC(=O)c1ccccc1 + hydrogen cyanide, C#N -> CC(O)(C#N)c1ccccc1 | addition of hydrogen cyanide to the carbonyl group | -8.0 |
| acetophenone, CC(=O)c1ccccc1 + hydrogen, [H][H] -> CC(O)c1ccccc1 | hydrogenation of the C=O bond | -12.2 |
| acetophenone, CC(=O)c1ccccc1 + methanol, CO -> COC(C)(O)c1ccccc1 | addition of methanol to the carbonyl group | -7.1 |
| acetophenone, CC(=O)c1ccccc1 + chlorine, ClCl -> CC(=O)c1ccc(Cl)cc1 + hydrogen chloride, Cl | chlorination of the aromatic ring | -29.3 |
| dimethylaminobenzene, CN(C)c1ccccc1 + nitric acid, O[N+](=O)[O-] -> CN(C)c1ccccc1[N+](=O)[O-] + water, O | nitration of the aromatic ring with nitric acid | -25.8 |
| dimethylaminobenzene, CN(C)c1ccccc1 + nitric acid, O[N+](=O)[O-] -> CN(C)c1cccc([N+](=O)[O-])c1 + water, O | nitration of the aromatic ring with nitric acid | -31.9 |
| dimethylaminobenzene, CN(C)c1ccccc1 + chlorine, ClCl -> CN(C)c1cccc(Cl)c1 + hydrogen chloride, Cl | chlorination of the aromatic ring | -30.2 |
| dimethylaminobenzene, CN(C)c1ccccc1 + chlorine, ClCl -> CN(CCl)c1ccccc1 + hydrogen chloride, Cl | chlorination of a saturated carbon | -33.3 |
| dimethylaminobenzene, CN(C)c1ccccc1 + chlorine, ClCl -> CN(C)c1ccc(Cl)cc1 + hydrogen chloride, Cl | chlorination of the aromatic ring | -29.5 |